Calculated conformers (gas phase, atoms numbered as in the SMILES, hydrogens last, machine-learned potential, ±0.1 kcal/mol):

C(=N/c1nccnn1)/c1ccccc1:

conformer	shape	ΔE (kcal/mol)
1	C1-N2-C3-N4 -115°; N2-C1-C9-C10 29°	0.00
2	C1-N2-C3-N4 -75°; N2-C1-C9-C10 -29°	0.03

C(=N\c1nccnn1)/c1ccccc1:

conformer	shape	ΔE (kcal/mol)
1	C1-N2-C3-N4 145°; N2-C1-C9-C10 -179°	0.00
2	C1-N2-C3-N4 32°; N2-C1-C9-C10 179°	0.67

O/N=C/c1cc2cocc2cn1:

conformer	shape	ΔE (kcal/mol)
1	H13-O1-N2-C3 -180°; N2-C3-C4-C5 0°	0.00
2	H13-O1-N2-C3 180°; N2-C3-C4-C5 179°	1.94

N[C@H]([SiH3])C(=O)NCC(=O)O:

conformer	shape	ΔE (kcal/mol)
1	H11-N1-C2-Si3 -155°; N1-C2-C4-O5 -168°; C2-C4-N6-C7 -179°; C4-N6-C7-C8 -75°; N6-C7-C8-O9 -121°; hydrogen bond O10-H···O5 1.75 Å	0.00
2	H11-N1-C2-Si3 -82°; N1-C2-C4-O5 167°; C2-C4-N6-C7 179°; C4-N6-C7-C8 -172°; N6-C7-C8-O9 -1°	0.88
3	H11-N1-C2-Si3 -76°; N1-C2-C4-O5 160°; C2-C4-N6-C7 166°; C4-N6-C7-C8 -87°; N6-C7-C8-O9 -2°; hydrogen bond N6-H···N1 2.14 Å	0.94
4	H11-N1-C2-Si3 37°; N1-C2-C4-O5 169°; C2-C4-N6-C7 -170°; C4-N6-C7-C8 77°; N6-C7-C8-O9 7°	1.20

CC[C@H]1C=CCC[C@H]1C(F)(F)F:

conformer	shape	ΔE (kcal/mol)
1	C1-C2-C3-C4 55°; C7-C8-C9-F10 172°	0.00
2	C1-C2-C3-C4 -62°; C7-C8-C9-F10 55°	1.07
3	C1-C2-C3-C4 143°; C7-C8-C9-F10 178°	1.70
4	C1-C2-C3-C4 168°; C7-C8-C9-F10 78°	1.98

CC[C@H]1C=CCC[C@@H]1C(F)(F)F:

conformer	shape	ΔE (kcal/mol)
1	C1-C2-C3-C4 -67°; C7-C8-C9-F10 54°	0.00
2	C1-C2-C3-C4 66°; C7-C8-C9-F10 57°	0.71
3	C1-C2-C3-C4 172°; C7-C8-C9-F10 58°	2.93